**Calculated enthalpies of isomers (isolated molecules, 298.15 K, from a machine-learned potential, ±1.5 kJ/mol)**

C16H25N3O3

| isomer | relative enthalpy (kJ/mol) |
| --- | --- |
| CCO[C@H](CCN1CNCC[C@H]1C(=O)OC)c1cccnc1 | 0 |
| CCO[C@H](CCN1CNCC[C@@H]1C(=O)OC)c1cccnc1 | 1 |

C4H7BrO2S

| isomer | relative enthalpy (kJ/mol) |
| --- | --- |
| C/C(=C\Br)S(C)(=O)=O | 81 |
| O=C(CBr)C[C@H](O)S | 19 |
| C[S@](=O)/C=C(\O)CBr | 99 |
| CS[C@H](O)C(=O)CBr | 26 |
| C/C(Br)=C\S(C)(=O)=O | 88 |
| CS(=O)(=O)/C=C/CBr | 90 |
| C[S@](=O)C/C(O)=C\Br | 110 |
| O=C(CS)C[C@H](O)Br | 0 |

C6H15BO2Si

| isomer | relative enthalpy (kJ/mol) |
| --- | --- |
| C[Si](C)(C)/C=C/CB(O)O | 0 |
| OB(O)[C@@H]1CC[C@@H]([SiH3])CC1 | 69 |
| C/C(=C\[Si](C)(C)C)B(O)O | 4 |
| C/C(=C\B(O)O)[Si](C)(C)C | 6 |
| C[Si](C)(C)C1(B(O)O)CC1 | 24 |